Computed bonds broken and formed (isolated molecules, 298.15 K, bond dissociation enthalpies in kcal/mol, ±0.5 kcal/mol)

OOC1CCCO1 + OO → O + OOC1CC(O)CO1: ΔH -65.2 kcal/mol
  broken: H-C in OOC1CCCO1 98.6, O-O in OO 50.1
  formed: H-O in O 118.6, C-O in OOC1CC(O)CO1 95.3